**Bond lengths and angles, computed (isolated molecules, atoms numbered as in the SMILES, hydrogens last)**

CO[C@](O)(CCC(C)=O)c1ccncc1

{"bond": "C1-O2", "length_angstrom": 1.421}
{"bond": "O2-C3", "length_angstrom": 1.417}
{"bond": "C3-O4", "length_angstrom": 1.391}
{"bond": "C3-C5", "length_angstrom": 1.538}
{"bond": "C5-C6", "length_angstrom": 1.525}
{"bond": "C6-C7", "length_angstrom": 1.506}
{"bond": "C7-C8", "length_angstrom": 1.504}
{"bond": "C7=O9", "length_angstrom": 1.217}
{"bond": "C3-C10", "length_angstrom": 1.522}
{"bond": "C10:C11", "length_angstrom": 1.387}
{"bond": "C11:C12", "length_angstrom": 1.392}
{"bond": "C12:N13", "length_angstrom": 1.334}
{"bond": "N13:C14", "length_angstrom": 1.337}
{"bond": "C14:C15", "length_angstrom": 1.387}
{"bond": "C15:C10", "length_angstrom": 1.393}

{"angle": "C1-O2-C3", "value_degrees": 114.2}
{"angle": "O2-C3-O4", "value_degrees": 111.7}
{"angle": "O2-C3-C5", "value_degrees": 105.2}
{"angle": "O2-C3-C10", "value_degrees": 110.3}
{"angle": "O4-C3-C5", "value_degrees": 112.6}
{"angle": "O4-C3-C10", "value_degrees": 107.5}
{"angle": "C5-C3-C10", "value_degrees": 109.5}
{"angle": "C3-C5-C6", "value_degrees": 115.9}
{"angle": "C5-C6-C7", "value_degrees": 117.3}
{"angle": "C6-C7-C8", "value_degrees": 116.1}
{"angle": "C6-C7-O9", "value_degrees": 123.1}
{"angle": "C8-C7-O9", "value_degrees": 120.8}
{"angle": "C3-C10-C11", "value_degrees": 122.1}
{"angle": "C3-C10-C15", "value_degrees": 120.2}

CO[C@](O)(CCCO)S(C)(=O)=O

{"bond": "C1-O2", "length_angstrom": 1.425}
{"bond": "O2-C3", "length_angstrom": 1.397}
{"bond": "C3-O4", "length_angstrom": 1.384}
{"bond": "C3-C5", "length_angstrom": 1.522}
{"bond": "C5-C6", "length_angstrom": 1.536}
{"bond": "C6-C7", "length_angstrom": 1.522}
{"bond": "C7-O8", "length_angstrom": 1.415}
{"bond": "C3-S9", "length_angstrom": 1.856}
{"bond": "S9-C10", "length_angstrom": 1.759}
{"bond": "S9=O11", "length_angstrom": 1.440}
{"bond": "S9=O12", "length_angstrom": 1.441}

{"angle": "C1-O2-C3", "value_degrees": 114.0}
{"angle": "O2-C3-O4", "value_degrees": 113.0}
{"angle": "O2-C3-C5", "value_degrees": 115.1}
{"angle": "O2-C3-S9", "value_degrees": 102.8}
{"angle": "O4-C3-C5", "value_degrees": 107.1}
{"angle": "O4-C3-S9", "value_degrees": 104.4}
{"angle": "C5-C3-S9", "value_degrees": 114.1}
{"angle": "C3-C5-C6", "value_degrees": 116.8}
{"angle": "C5-C6-C7", "value_degrees": 114.6}
{"angle": "C6-C7-O8", "value_degrees": 113.5}
{"angle": "C3-S9-C10", "value_degrees": 107.2}
{"angle": "C3-S9-O11", "value_degrees": 104.3}
{"angle": "C3-S9-O12", "value_degrees": 108.4}
{"angle": "C10-S9-O11", "value_degrees": 108.6}

CO[C@](O)(CCCl)C(C)(C)C

{"bond": "C1-O2", "length_angstrom": 1.415}
{"bond": "O2-C3", "length_angstrom": 1.412}
{"bond": "C3-O4", "length_angstrom": 1.413}
{"bond": "C3-C5", "length_angstrom": 1.539}
{"bond": "C5-C6", "length_angstrom": 1.517}
{"bond": "C6-Cl7", "length_angstrom": 1.792}
{"bond": "C3-C8", "length_angstrom": 1.553}
{"bond": "C8-C9", "length_angstrom": 1.532}
{"bond": "C8-C10", "length_angstrom": 1.529}
{"bond": "C8-C11", "length_angstrom": 1.529}

{"angle": "C1-O2-C3", "value_degrees": 116.3}
{"angle": "O2-C3-O4", "value_degrees": 109.8}
{"angle": "O2-C3-C5", "value_degrees": 111.9}
{"angle": "O2-C3-C8", "value_degrees": 104.8}
{"angle": "O4-C3-C5", "value_degrees": 106.4}
{"angle": "O4-C3-C8", "value_degrees": 111.4}
{"angle": "C5-C3-C8", "value_degrees": 112.7}
{"angle": "C3-C5-C6", "value_degrees": 114.5}
{"angle": "C5-C6-Cl7", "value_degrees": 109.3}
{"angle": "C3-C8-C9", "value_degrees": 109.8}
{"angle": "C3-C8-C10", "value_degrees": 109.9}
{"angle": "C3-C8-C11", "value_degrees": 110.7}
{"angle": "C9-C8-C10", "value_degrees": 108.5}
{"angle": "C9-C8-C11", "value_degrees": 108.2}

CO[C@](O)(CCCl)N(C)C

{"bond": "C1-O2", "length_angstrom": 1.419}
{"bond": "O2-C3", "length_angstrom": 1.412}
{"bond": "C3-O4", "length_angstrom": 1.409}
{"bond": "C3-C5", "length_angstrom": 1.526}
{"bond": "C5-C6", "length_angstrom": 1.514}
{"bond": "C6-Cl7", "length_angstrom": 1.789}
{"bond": "C3-N8", "length_angstrom": 1.447}
{"bond": "N8-C9", "length_angstrom": 1.456}
{"bond": "N8-C10", "length_angstrom": 1.457}

{"angle": "C1-O2-C3", "value_degrees": 115.6}
{"angle": "O2-C3-O4", "value_degrees": 104.2}
{"angle": "O2-C3-C5", "value_degrees": 111.9}
{"angle": "O2-C3-N8", "value_degrees": 108.9}
{"angle": "O4-C3-C5", "value_degrees": 106.3}
{"angle": "O4-C3-N8", "value_degrees": 113.8}
{"angle": "C5-C3-N8", "value_degrees": 111.5}
{"angle": "C3-C5-C6", "value_degrees": 111.0}
{"angle": "C5-C6-Cl7", "value_degrees": 109.8}
{"angle": "C3-N8-C9", "value_degrees": 114.0}
{"angle": "C3-N8-C10", "value_degrees": 112.2}
{"angle": "C9-N8-C10", "value_degrees": 109.8}